## Geometry (calculated, isolated molecules, Å, at the energy minimum)

### C#CC/N=C(\CCOC)OC, C8H13NO2

24
C8H13NO2
H -1.0218 -1.7236 -2.5187
H -1.4498 -0.2953 1.6595
H 2.7047 -1.1040 -0.7332
H -1.0340 -3.0984 -1.4097
C -0.4173 -0.9014 -0.0782
C -0.6249 0.0714 1.0493
H -0.3885 3.9535 0.0402
H 2.7222 -2.4949 3.2454
H 0.2622 0.1250 1.6755
C 1.9205 -0.8675 -0.0167
H -1.2221 2.1143 1.3742
H -2.5836 -2.3861 -1.9500
C 2.2483 -1.5060 1.2615
C -0.1348 3.2216 -0.7327
C 2.4969 -2.0286 2.3190
O 0.1381 1.9599 -0.1678
N 0.6587 -1.3509 -0.5732
H 1.9128 0.2175 0.1091
H -1.8485 1.4025 -0.1261
H 0.7615 3.5464 -1.2522
H -0.9632 3.1618 -1.4448
O -1.6104 -1.2882 -0.5781
C -1.5510 -2.1830 -1.6869
C -0.9762 1.4541 0.5348

Rotational constants (GHz): 1.141, 0.816, 0.573

### C=C[C@@H](S/C=C\C(=O)OC)[S@@](C)=O, C8H12O3S2

25
C8H12O3S2
S 0.9200 -2.3363 0.9516
H -0.1015 -4.1082 -0.2711
C 0.6423 0.4674 -0.9700
H 0.0470 5.4219 -0.8791
C 0.2788 -4.0019 0.7437
H 1.7019 1.6228 -2.3704
C 1.1137 5.2127 -0.8885
H 1.6401 5.9318 -1.5054
S -0.3319 0.3349 0.4656
C -2.8450 -2.3172 1.2247
H -3.5921 -2.4742 1.9884
H -3.0723 -2.6588 0.2235
C 0.8122 2.9029 -0.8307
H -0.9108 -1.8163 -0.5008
C 1.1001 1.6244 -1.4750
H 1.1258 -4.6664 0.8944
C -1.6916 -1.7127 1.5048
O 1.3654 3.9373 -1.4854
H -1.4869 -1.3639 2.5111
C -0.6273 -1.4568 0.4904
H -0.4957 -4.1999 1.4800
H 0.8982 -0.4701 -1.4420
H 1.4880 5.2327 0.1316
O 0.1510 3.0285 0.1779
O 1.8708 -2.1348 -0.1689

Rotational constants (GHz): 1.387, 0.280, 0.245

### CNc1cscc1N(C(=O)[C@@]1(S)CCCN(C(F)(F)F)C1)C(C)C, C15H22F3N3OS2

46
C15H22F3N3OS2
H 0.5947 -1.2877 0.9992
H -0.2284 3.3992 -1.5287
H 2.6534 1.3174 -2.7729
C 1.6024 0.4399 -0.5392
C -1.2366 -0.2303 0.4978
C -0.1475 -0.6614 1.4871
S 3.8310 0.5972 0.6891
H 1.7011 1.6585 -4.2174
H 0.0636 -1.6070 3.3988
H -0.3991 1.4106 -2.9849
H 2.7807 -3.5400 -0.9146
C 0.5241 1.5945 -2.4402
H -1.4174 0.3237 3.7685
C -1.8287 -0.6081 3.3560
H 0.3628 0.2357 1.8446
N 1.5977 -1.8777 -1.3460
F -4.5257 -0.6450 3.8388
H -3.1577 0.7400 0.5836
C -0.8747 0.6989 -0.6825
C 2.3542 -3.0271 -1.7776
H 2.1110 2.3145 0.4736
N -2.8609 -0.3160 2.3611
H 3.1722 -2.7620 -2.4554
H 1.6431 0.0537 -3.4866
C 1.7045 1.1199 -3.2708
F -4.9821 0.3369 1.9720
H 1.5468 3.3070 -1.6083
F -3.9151 1.3890 3.5130
H -2.2754 -1.1741 4.1685
H 0.7822 -1.6280 -1.8787
C -2.3513 0.4953 1.2641
H 0.6127 3.6521 -3.0615
S -1.8611 -1.7536 -0.3189
C 0.6180 3.0810 -2.1333
C 3.4648 -0.8793 -0.1128
C -4.0472 0.1806 2.9074
C 2.3591 1.3024 0.2023
C 2.2353 -0.8367 -0.7203
N 0.3940 0.7965 -1.1921
H 1.6872 -3.7202 -2.2820
H -1.9271 1.4388 1.6404
H -1.1432 -2.3682 2.3652
H 4.1566 -1.7021 -0.0718
H -2.8426 -1.1359 -0.9876
C -0.7340 -1.4090 2.6824
O -1.7977 1.2864 -1.2296

Rotational constants (GHz): 0.349, 0.125, 0.118